## Conformers (calculated, isolated molecules, atoms numbered as in the SMILES, hydrogens last, ±0.4 kJ/mol)

### C=CO[C@@H](/C=C\Br)C(F)(F)F

conformer: shape, energy above the lowest (kJ/mol)
- 1: C1-C2-O3-C4 -1°; C2-O3-C4-C5 79°; O3-C4-C5-C6 -137°; O3-C4-C8-F9 178°, 0.00
- 2: C1-C2-O3-C4 -168°; C2-O3-C4-C5 74°; O3-C4-C5-C6 -119°; O3-C4-C8-F9 178°, 7.57
- 3: C1-C2-O3-C4 9°; C2-O3-C4-C5 142°; O3-C4-C5-C6 -135°; O3-C4-C8-F9 -63°, 7.77
- 4: C1-C2-O3-C4 171°; C2-O3-C4-C5 150°; O3-C4-C5-C6 -133°; O3-C4-C8-F9 -61°, 8.90

### C=CO[C@@H](/C=C\Br)C1CCC1

- 1: C1-C2-O3-C4 -1°; C2-O3-C4-C5 76°; O3-C4-C5-C6 -142°; O3-C4-C8-C9 53°, 0.00
- 2: C1-C2-O3-C4 -175°; C2-O3-C4-C5 70°; O3-C4-C5-C6 -130°; O3-C4-C8-C9 69°, 6.03
- 3: C1-C2-O3-C4 -173°; C2-O3-C4-C5 72°; O3-C4-C5-C6 -134°; O3-C4-C8-C9 52°, 6.87
- 4: C1-C2-O3-C4 -1°; C2-O3-C4-C5 156°; O3-C4-C5-C6 -141°; O3-C4-C8-C9 -68°, 8.12

### C=CO[C@@H](/C=C/Br)CC(=O)O

- 1: C1-C2-O3-C4 -7°; C2-O3-C4-C5 81°; O3-C4-C5-C6 7°; O3-C4-C8-C9 170°; C4-C8-C9-O10 -8°, 0.00
- 2: C1-C2-O3-C4 -167°; C2-O3-C4-C5 81°; O3-C4-C5-C6 4°; O3-C4-C8-C9 69°; C4-C8-C9-O10 31°, 2.92
- 3: C1-C2-O3-C4 -8°; C2-O3-C4-C5 82°; O3-C4-C5-C6 7°; O3-C4-C8-C9 59°; C4-C8-C9-O10 -132°, 3.03
- 4: C1-C2-O3-C4 -1°; C2-O3-C4-C5 79°; O3-C4-C5-C6 -131°; O3-C4-C8-C9 58°; C4-C8-C9-O10 -132°, 3.54
- 5: C1-C2-O3-C4 156°; C2-O3-C4-C5 160°; O3-C4-C5-C6 1°; O3-C4-C8-C9 171°; C4-C8-C9-O10 -10°, 6.16

### C=CO[C@@H](/C=C\Br)CC(=O)O

- 1: C1-C2-O3-C4 -2°; C2-O3-C4-C5 76°; O3-C4-C5-C6 -155°; O3-C4-C8-C9 67°; C4-C8-C9-O10 32°, 0.00
- 2: C1-C2-O3-C4 0°; C2-O3-C4-C5 73°; O3-C4-C5-C6 -154°; O3-C4-C8-C9 -62°; C4-C8-C9-O10 -22°, 2.55
- 3: C1-C2-O3-C4 0°; C2-O3-C4-C5 75°; O3-C4-C5-C6 -138°; O3-C4-C8-C9 176°; C4-C8-C9-O10 107°, 4.19
- 4: C1-C2-O3-C4 0°; C2-O3-C4-C5 160°; O3-C4-C5-C6 -137°; O3-C4-C8-C9 169°; C4-C8-C9-O10 108°, 7.32
- 5: C1-C2-O3-C4 0°; C2-O3-C4-C5 156°; O3-C4-C5-C6 -154°; O3-C4-C8-C9 -63°; C4-C8-C9-O10 -14°, 7.80

### C=CO[C@@H](/C=C/Br)P(C)C

- 1: C1-C2-O3-C4 -7°; C2-O3-C4-C5 82°; O3-C4-C5-C6 9°; O3-C4-P8-C9 -49°, 0.00
- 2: C1-C2-O3-C4 -174°; C2-O3-C4-C5 77°; O3-C4-C5-C6 9°; O3-C4-P8-C9 51°, 3.48
- 3: C1-C2-O3-C4 -6°; C2-O3-C4-C5 81°; O3-C4-C5-C6 14°; O3-C4-P8-C9 174°, 6.47
- 4: C1-C2-O3-C4 3°; C2-O3-C4-C5 155°; O3-C4-C5-C6 -137°; O3-C4-P8-C9 178°, 9.59
- 5: C1-C2-O3-C4 176°; C2-O3-C4-C5 164°; O3-C4-C5-C6 10°; O3-C4-P8-C9 -172°, 11.13

### C=CO[C@@H](/C=C\Br)P(C)C

- 1: C1-C2-O3-C4 -1°; C2-O3-C4-C5 76°; O3-C4-C5-C6 -146°; O3-C4-P8-C9 51°, 0.00
- 2: C1-C2-O3-C4 0°; C2-O3-C4-C5 75°; O3-C4-C5-C6 -141°; O3-C4-P8-C9 -73°, 1.33
- 3: C1-C2-O3-C4 -172°; C2-O3-C4-C5 71°; O3-C4-C5-C6 -133°; O3-C4-P8-C9 167°, 6.85
- 4: C1-C2-O3-C4 3°; C2-O3-C4-C5 154°; O3-C4-C5-C6 -139°; O3-C4-P8-C9 -74°, 6.91
- 5: C1-C2-O3-C4 -172°; C2-O3-C4-C5 72°; O3-C4-C5-C6 -141°; O3-C4-P8-C9 50°, 7.35